# Reaction energies, calculated (gas phase, 298.15 K, ±0.02 to 0.05 eV)

reaction                                                                                              type                                                                ΔH (eV)  ΔG (eV)
CC(=O)C1(CCl)CCCC(C(F)(F)F)CCC1N[Si](C)(C)C + Cl -> CC(=O)C1(C)CCCC(C(F)(F)F)CCC1N[Si](C)(C)C + ClCl  reverse of the chlorination of a saturated carbon                   1.092    1.068
CN=C(C)C1(C)CCCC(C(F)(F)F)CCC1N[Si](C)(C)C + O -> CC(=O)C1(C)CCCC(C(F)(F)F)CCC1N[Si](C)(C)C + CN      reverse of the imine formation with methylamine                     -0.117   -0.157
CC(=NO)C1(C)CCCC(C(F)(F)F)CCC1N[Si](C)(C)C + O -> CC(=O)C1(C)CCCC(C(F)(F)F)CCC1N[Si](C)(C)C + NO      reverse of the oxime formation                                      0.362    0.298
CC(=O)C1(C)CCCC(C(F)(F)F)CCC1N[Si](C)(C)CCl + Cl -> CC(=O)C1(C)CCCC(C(F)(F)F)CCC1N[Si](C)(C)C + ClCl  reverse of the chlorination of a saturated carbon                   1.084    1.051
CC(O)(C#N)C1(CO)CN1 -> CC(=O)C1(CO)CN1 + C#N                                                          reverse of the addition of hydrogen cyanide to the carbonyl group   0.423    -0.070
CC(=NO)C1(CO)CN1 + O -> CC(=O)C1(CO)CN1 + NO                                                          reverse of the oxime formation                                      0.260    0.204
CC(O)C1(CO)CN1 -> CC(=O)C1(CO)CN1 + [H][H]                                                            reverse of the hydrogenation of the C=O bond                        0.558    0.159
COC(C)(O)C1(CO)CN1 -> CC(=O)C1(CO)CN1 + CO                                                            reverse of the addition of methanol to the carbonyl group           0.343    -0.259
CC(=O)C1(Cl)NCC2CCC(Cl)CCCC2O1 + Cl -> CC(=O)C1(Cl)NCC2CCCCCCC2O1 + ClCl                              reverse of the chlorination of a saturated carbon                   1.211    1.185
CC1(Cl)NCC2CCCCCCC2O1 + CC=O -> CC(=O)C1(Cl)NCC2CCCCCCC2O1 + C                                        reverse of the exchange of groups with methane                      -0.349   -0.251
CC(=O)C1(Cl)NCC2CCCCCCC2(Cl)O1 + Cl -> CC(=O)C1(Cl)NCC2CCCCCCC2O1 + ClCl                              reverse of the chlorination of a saturated carbon                   1.161    1.132
CC(O)C1(Cl)NCC2CCCCCCC2O1 -> CC(=O)C1(Cl)NCC2CCCCCCC2O1 + [H][H]                                      reverse of the hydrogenation of the C=O bond                        0.585    0.189
CC1CC(N)(C(C)(O)C#N)N1C(=O)O -> CC(=O)C1(N)CC(C)N1C(=O)O + C#N                                        reverse of the addition of hydrogen cyanide to the carbonyl group   0.738    0.204
COC(=O)N1C(C)CC1(N)C(C)=O + O -> CC(=O)C1(N)CC(C)N1C(=O)O + CO                                        reverse of the esterification with methanol                         0.199    0.151
CC(=O)C1(N)C(Cl)C(C)N1C(=O)O + Cl -> CC(=O)C1(N)CC(C)N1C(=O)O + ClCl                                  reverse of the chlorination of a saturated carbon                   1.226    1.199
CN=C(C)C1(N)CC(C)N1C(=O)O + O -> CC(=O)C1(N)CC(C)N1C(=O)O + CN                                        reverse of the imine formation with methylamine                     0.104    0.050
CC(O)C1(N)N(C)CCN1C#N -> CC(=O)C1(N)N(C)CCN1C#N + [H][H]                                              reverse of the hydrogenation of the C=O bond                        0.649    0.227
CC=O + CN1CCN(C#N)C1(C)N -> CC(=O)C1(N)N(C)CCN1C#N + C                                                reverse of the exchange of groups with methane                      -0.247   -0.151
COC(C)(O)C1(N)N(C)CCN1C#N -> CC(=O)C1(N)N(C)CCN1C#N + CO                                              reverse of the addition of methanol to the carbonyl group           0.503    -0.103
CN1CCN(C#N)C1(N)C(C)(O)O -> CC(=O)C1(N)N(C)CCN1C#N + O                                                reverse of the hydration of the carbonyl group                      0.351    -0.188
CC(O)C1(NC=O)CC1 -> CC(=O)C1(NC=O)CC1 + [H][H]                                                        reverse of the hydrogenation of the C=O bond                        0.627    0.224
CC(=O)C1(NC=O)CC1Cl + Cl -> CC(=O)C1(NC=O)CC1 + ClCl                                                  reverse of the chlorination of a saturated carbon                   1.204    1.179
CC(O)(C#N)C1(NC=O)CC1 -> CC(=O)C1(NC=O)CC1 + C#N                                                      reverse of the addition of hydrogen cyanide to the carbonyl group   0.472    -0.064
O=C(CCl)C1(O)CCON1 + Cl -> CC(=O)C1(O)CCON1 + ClCl                                                    reverse of the chlorination of a saturated carbon                   1.019    0.990
CC(=O)C1=CCON1 + O -> CC(=O)C1(O)CCON1                                                                reverse of the loss of water                                        -0.709   -0.183
CN=C(C)C1(O)CCON1 + O -> CC(=O)C1(O)CCON1 + CN                                                        reverse of the imine formation with methylamine                     0.129    0.082
CC1(O)CCON1 + CC=O -> CC(=O)C1(O)CCON1 + C                                                            reverse of the exchange of groups with methane                      -0.418   -0.302
CC(=O)C1(O)SCC1(O)Cl + Cl -> CC(=O)C1(O)SCC1O + ClCl                                                  reverse of the chlorination of a saturated carbon                   1.391    1.363
CC(=O)C1=C(O)CS1 + O -> CC(=O)C1(O)SCC1O                                                              reverse of the loss of water                                        -0.375   0.154
CC(=O)C1(O)C(O)CS1=O + O -> CC(=O)C1(O)SCC1O + OO                                                     reverse of the oxidation of the sulfur atom with hydrogen peroxide  2.227    2.181
CC(O)C1(O)SCC1O -> CC(=O)C1(O)SCC1O + [H][H]                                                          reverse of the hydrogenation of the C=O bond                        0.664    0.278
CC(=NO)C1(P(C)C)C(Cl)COCCC1Br + O -> CC(=O)C1(P(C)C)C(Cl)COCCC1Br + NO                                reverse of the oxime formation                                      0.343    0.269
CC=O + CP(C)C1(C)C(Cl)COCCC1Br -> CC(=O)C1(P(C)C)C(Cl)COCCC1Br + C                                    reverse of the exchange of groups with methane                      -0.374   -0.278
CC(=O)C1(P(C)C)C(Cl)CCOCC1Cl + Br -> CC(=O)C1(P(C)C)C(Cl)COCCC1Br + Cl                                reverse of the exchange of bromine for chlorine                     -0.190   -0.201
CC(=O)C1(P(C)C)C(N)CCOCC1Cl + Br -> CC(=O)C1(P(C)C)C(Cl)COCCC1Br + N                                  reverse of the exchange of bromine for amino                        -0.142   -0.178